## Calculated reaction enthalpies from bond strengths (gas phase, 298.15 K, bond dissociation enthalpies in kJ/mol, ±2 kJ/mol)

C=COCC=Cc1ccc(F)cc1 + water, O -> Oc1ccc(F)cc1 + C=CCOC=C; broken C-C in C=COCC=Cc1ccc(F)cc1 492, O-H in water, O 496; formed C-O in Oc1ccc(F)cc1 465, C-H in C=CCOC=C 467; ΔH 988 - 932 = 56 kJ/mol